Heart of single atoms of H, O and S, H6S7O7, computed

Start (Å):
S (0.13, 1.25, -0.07); O (0.58, 2.23, 0.04); H (1.47, 2.86, -0.02); S (2.68, 2.91, 0.01); O (3.56, 2.13, 0.05); H (3.92, 0.81, 0.07); S (3.62, -0.09, -0.03); O (2.81, -1.09, 0.04); H (1.82, -1.89, 0.07); S (1.13, -2.85, 0.10); O (0.31, -3.70, 0.10); H (-0.98, -2.70, 0.07); S (-1.86, -2.05, 0.02); O (-2.77, -1.08, 0.02); H (-3.46, -0.29, 0.02); S (-3.91, 0.94, -0.03); O (-3.66, 2.10, 0.09); H (-2.76, 2.75, 0.06); S (-1.54, 2.85, -0.04); O (-0.49, 2.33, -0.11)

Relaxed: HS2O2 and 5 HSO
Energy released: 95.2 eV, ±2%

Heated to 2200 K, 1.5 ps at each temperature: H2S2O2, 4 HSO and SO

---

Pair of linked rings of single atoms of C and F, C12F12

Start (Å):
C 2.97 0.08 0.01
C 2.25 1.34 -0.02
C 1.47 2.29 -0.06
C 0.12 2.72 -0.00
C -1.50 2.41 -0.04
C -2.43 1.26 0.09
C -2.67 0.04 -0.02
C -2.49 -1.28 0.05
C -1.38 -2.55 0.08
C -0.02 -2.63 -0.08
C 1.32 -2.31 0.04
C 2.27 -1.37 -0.06
F 5.73 -0.09 -0.06
F 5.18 -0.00 1.34
F 4.23 -0.11 2.37
F 2.96 0.04 2.79
F 1.51 -0.05 2.49
F 0.55 0.08 1.50
F 0.14 0.06 0.04
F 0.42 -0.02 -1.43
F 1.50 -0.04 -2.48
F 2.82 0.02 -2.68
F 4.20 -0.05 -2.23
F 5.00 -0.05 -1.39

Relaxed: C12 and 6 F2 (fluorine)
Energy released: 3160 kJ/mol, ±2%

---

Snake of single atoms of H, O and Si, Si4H4O4

Start (Å):
Si (0.07, -0.02, -0.15); O (0.81, 1.31, -0.05); H (1.93, 1.90, -0.10); Si (2.84, 0.88, 0.00); O (3.59, -0.16, 0.13); H (4.43, -1.27, -0.05); Si (5.63, -1.78, 0.00); O (6.48, -0.81, 0.00); H (7.36, 0.39, 0.09); Si (8.15, 1.49, 0.01); O (9.29, 1.62, 0.14); H (10.24, 0.53, -0.12)

Relaxed: Si4H4O4
Energy released: 659 kcal/mol, ±2%

Relaxed positions (Å):
Si (2.29, 0.87, -0.42); O (2.06, 2.38, 0.21); H (2.70, 2.80, 0.78); Si (4.44, 0.37, 0.56); O (4.86, -1.23, 0.11); H (6.07, -3.23, -0.79); Si (6.16, -1.78, -0.60); O (7.35, -0.95, -1.05); H (4.19, 0.29, 2.02); Si (6.02, 2.22, 0.31); O (7.30, 1.64, -0.49); H (7.38, 0.69, -0.74)